# Calculated conformers (gas phase, atoms numbered as in the SMILES, hydrogens last, machine-learned potential, ±0.4 kJ/mol)

## COc1ccc2[nH]nnc2c1

conformer	shape	energy above the lowest (kJ/mol)
1	C1-O2-C3-C4 180°	0.0
2	C1-O2-C3-C4 -1°	8.5

## COc1ccc2c(C(=O)C(=O)c3ccccc3)cc(F)cc2c1

conformer	shape	energy above the lowest (kJ/mol)
1	C1-O2-C3-C4 179°; C6-C7-C8-O9 13°; C7-C8-C10-O11 64°; C8-C10-C12-C13 8°	0.0
2	C1-O2-C3-C4 -179°; C6-C7-C8-O9 11°; C7-C8-C10-O11 65°; C8-C10-C12-C13 -175°	0.0
3	C1-O2-C3-C4 -180°; C6-C7-C8-O9 -148°; C7-C8-C10-O11 50°; C8-C10-C12-C13 7°	4.8
4	C1-O2-C3-C4 -1°; C6-C7-C8-O9 13°; C7-C8-C10-O11 63°; C8-C10-C12-C13 -172°	5.9